# Heats of reaction, computed (gas phase, 298.15 K, from a machine-learned potential, ±0.03 eV)

reaction	type	ΔH (eV)
C=C(COC=CC=O)C(C)(C)C + hydroxylamine (NO) -> C=C(COC=CC=NO)C(C)(C)C + water (O)	oxime formation	-0.516
C=C(COC=CC=O)C(C)(C)C + hydrogen cyanide (C#N) -> C=C(COC=CC(O)C#N)C(C)(C)C	addition of hydrogen cyanide to the carbonyl group	-0.312
C=C(COC=CC=O)C(C)(C)C + hydrogen bromide (Br) -> CC(C)(C)C(C)(Br)COC=CC=O	addition of hydrogen bromide to the C=C bond	-0.737
C=C(COC=CC=O)C(C)(C)C + water (O) -> CC(C)(C)C(C)(O)COC=CC=O	addition of water to the C=C bond	-0.507
C=C(COC=CC=O)C(C)(C)C + methane (C) -> C=CC(C)(C)C + CCOC=CC=O	exchange of groups with methane	0.079
C=C(COC=CC=O)C(C)(C)C + 1,3-butadiene (C=CC=C) -> CC(C)(C)C1(COC=CC=O)CC=CCC1	Diels-Alder reaction with 1,3-butadiene	-1.602
C=C(COC=CC=O)C(C)(C)C + bromine (BrBr) -> CC(C)(C)C(Br)(CBr)COC=CC=O	addition of bromine to the C=C bond	-1.067
C=C(COC=CC=O)C(C)(C)C + chlorine (ClCl) -> C=C(C(Cl)OC=CC=O)C(C)(C)C + hydrogen chloride (Cl)	chlorination of a saturated carbon	-1.256
CCCC(C)(C)C(C)C + chlorine (ClCl) -> CC(Cl)CC(C)(C)C(C)C + hydrogen chloride (Cl)	chlorination of a saturated carbon	-1.312
CCCC(C)(C)C(C)C + methane (C) -> propane (CCC) + CCCC(C)(C)C	exchange of groups with methane	0.050
CCCC(C)(C)C(C)C + methane (C) -> CC(C)C(C)(C)C + propane (CCC)	exchange of groups with methane	0.071
CCCC(C)(C)C(C)C + chlorine (ClCl) -> CCCC(C)(CCl)C(C)C + hydrogen chloride (Cl)	chlorination of a saturated carbon	-1.258
CCc1cccc(C)c1C(C)C + nitric acid (O[N+](=O)[O-]) -> CCc1c([N+](=O)[O-])ccc(C)c1C(C)C + water (O)	nitration of the aromatic ring with nitric acid	-1.230
CCc1cccc(C)c1C(C)C + chlorine (ClCl) -> CCc1ccc(Cl)c(C)c1C(C)C + hydrogen chloride (Cl)	chlorination of the aromatic ring	-1.274
CCc1cccc(C)c1C(C)C + nitric acid (O[N+](=O)[O-]) -> CCc1ccc([N+](=O)[O-])c(C)c1C(C)C + water (O)	nitration of the aromatic ring with nitric acid	-1.226
CCc1cccc(C)c1C(C)C + chlorine (ClCl) -> CCc1cccc(C)c1C(C)(C)Cl + hydrogen chloride (Cl)	chlorination of a saturated carbon	-0.966
CCc1cccc(C)c1C(C)C + chlorine (ClCl) -> Cc1cccc(CCCl)c1C(C)C + hydrogen chloride (Cl)	chlorination of a saturated carbon	-1.275
CCc1cccc(C)c1C(C)C + methane (C) -> ethane (CC) + CCc1cccc(C)c1CC	exchange of groups with methane	-0.026
CCc1cccc(C)c1C(C)C + chlorine (ClCl) -> CCc1c(Cl)ccc(C)c1C(C)C + hydrogen chloride (Cl)	chlorination of the aromatic ring	-1.280